# Computed isomers of C10H8O3 (isolated molecules, 298.15 K, from a machine-learned potential, ±0.2 kcal/mol)

isomer	ΔH relative to the lowest isomer listed (kcal/mol)
c1coc([C@H]2O[C@@H]2c2ccco2)c1	0.0
c1coc([C@@H]2O[C@@H]2c2ccco2)c1	1.6